# Computed conformers of CO[C@]1(C=O)C[C@]23C[C@H](CN)[C@H](O)S[C@@H]2CO[C@@]31C (isolated molecules, atoms numbered as in the SMILES, hydrogens last, machine-learned potential, ±0.4 kJ/mol)

conformer	shape	ΔE (kJ/mol)
1	C1-O2-C3-C4 -72°; O2-C3-C4-O5 178°; C8-C9-C10-N11 -66°; C9-C10-N11-H31 -162°; C9-C12-O13-H34 45°; hydrogen bond O13-H···N11 1.94 Å	0.0
2	C1-O2-C3-C4 71°; O2-C3-C4-O5 -155°; C8-C9-C10-N11 -66°; C9-C10-N11-H31 79°; C9-C12-O13-H34 45°; hydrogen bond O13-H···N11 1.93 Å	2.2
3	C1-O2-C3-C4 -72°; O2-C3-C4-O5 177°; C8-C9-C10-N11 171°; C9-C10-N11-H31 -73°; C9-C12-O13-H34 -177°	3.5
4	C1-O2-C3-C4 -72°; O2-C3-C4-O5 177°; C8-C9-C10-N11 59°; C9-C10-N11-H31 55°; C9-C12-O13-H34 -172°	8.4
5	C1-O2-C3-C4 69°; O2-C3-C4-O5 -153°; C8-C9-C10-N11 177°; C9-C10-N11-H31 -159°; C9-C12-O13-H34 -170°	9.0